Effects of one substituent, computed (gas phase, 298.15 K, ±0.5 kcal/mol)

Bond dissociation enthalpy

substituent	molecule	product	bond dissociation enthalpy (kcal/mol)
trifluoromethyl	CN(C)c1cccc(NC(=O)CC(F)(F)F)c1	CN(C)c1cccc([N]C(=O)CC(F)(F)F)c1 + [H]	95.9
methylsulfonyl	CN(C)c1cccc(NC(=O)CS(C)(=O)=O)c1	CN(C)c1cccc([N]C(=O)CS(C)(=O)=O)c1 + [H]	96.4
nitro	CN(C)c1cccc(NC(=O)C[N+](=O)[O-])c1	CN(C)c1cccc([N]C(=O)C[N+](=O)[O-])c1 + [H]	96.7
carbamoyl	CN(C)c1cccc(NC(=O)CC(N)=O)c1	CN(C)c1cccc([N]C(=O)CC(N)=O)c1 + [H]	97.2
tert-butyl	CN(C)c1cccc(NC(=O)CC(C)(C)C)c1	CN(C)c1cccc([N]C(=O)CC(C)(C)C)c1 + [H]	99.3

Deprotonation enthalpy

substituent	molecule	product	deprotonation enthalpy (kcal/mol)
2-hydroxyethyl	COCCC(=O)C(O)CCO	COC[CH-]C(=O)C(O)CCO	343.3
fluoromethyl	COCCC(=O)C(O)CF	COC[CH-]C(=O)C(O)CF	347.3
2-furyl	COCCC(=O)C(O)c1ccco1	COC[CH-]C(=O)C(O)c1ccco1	349.5
propynyl	CC#CC(O)C(=O)CCOC	CC#CC(O)C(=O)[CH-]COC	350.8
H	COCCC(=O)CO	COC[CH-]C(=O)CO	351.6

Proton affinity

substituent	molecule	product	proton affinity (kcal/mol)
hydroxy	NC(Br)C(=O)NCO	[NH3+]C(Br)C(=O)NCO	207.3
H	CNC(=O)C(N)Br	CNC(=O)C([NH3+])Br	210.3
acetoxy	CC(=O)OCNC(=O)C(N)Br	CC(=O)OCNC(=O)C([NH3+])Br	211.0
aminomethyl	NCCNC(=O)C(N)Br	NCCNC(=O)C([NH3+])Br	215.1
carbamoyl	NC(=O)CNC(=O)C(N)Br	NC(=O)CNC(=O)C([NH3+])Br	215.3